Calculated effects of one substituent (isolated molecules, 298.15 K, machine-learned potential, ±0.6 kcal/mol)

Bond dissociation enthalpy:

substituent: molecule | product | bond dissociation enthalpy (kcal/mol)
hydroxy: COCCCCCO | CO[CH]CCCCO + [H] | 94.5
methyl: CCCCCCOC | CCCCC[CH]OC + [H] | 94.5
chloro: COCCCCCCl | CO[CH]CCCCCl + [H] | 95.0
methylsulfonyl: COCCCCCS(C)(=O)=O | CO[CH]CCCCS(C)(=O)=O + [H] | 95.1
ethyl: CCCCCCCOC | CCCCCC[CH]OC + [H] | 95.1
tert-butyl: COCCCCCC(C)(C)C | CO[CH]CCCCC(C)(C)C + [H] | 95.2
methoxy: COCCCCCOC | CO[CH]CCCCOC + [H] | 95.2
formyl: COCCCCCC=O | CO[CH]CCCCC=O + [H] | 95.3

substituent: molecule | product | bond dissociation enthalpy (kcal/mol)
aminomethyl: NCc1cncc(Cc2ccccc2)c1 | NCc1[c]ncc(Cc2ccccc2)c1 + [H] | 106.7
methyl: Cc1cncc(Cc2ccccc2)c1 | Cc1[c]ncc(Cc2ccccc2)c1 + [H] | 106.9
ethyl: CCc1cncc(Cc2ccccc2)c1 | CCc1[c]ncc(Cc2ccccc2)c1 + [H] | 106.9
formyl: O=Cc1cncc(Cc2ccccc2)c1 | O=Cc1[c]ncc(Cc2ccccc2)c1 + [H] | 107.4
trifluoromethyl: FC(F)(F)c1cncc(Cc2ccccc2)c1 | FC(F)(F)c1[c]ncc(Cc2ccccc2)c1 + [H] | 108.1
carboxy: O=C(O)c1cncc(Cc2ccccc2)c1 | O=C(O)c1[c]ncc(Cc2ccccc2)c1 + [H] | 108.4
cyano: N#Cc1cncc(Cc2ccccc2)c1 | N#Cc1[c]ncc(Cc2ccccc2)c1 + [H] | 108.7
nitro: O=[N+]([O-])c1cncc(Cc2ccccc2)c1 | O=[N+]([O-])c1[c]ncc(Cc2ccccc2)c1 + [H] | 109.4

Proton affinity:

substituent: molecule | product | proton affinity (kcal/mol)
acetyl: COCNC(=O)c1cccc(C(C)=O)c1 | COCNC(=[OH+])c1cccc(C(C)=O)c1 | 213.4
methylsulfonyl: COCNC(=O)c1cccc(S(C)(=O)=O)c1 | COCNC(=[OH+])c1cccc(S(C)(=O)=O)c1 | 213.4
ethynyl: C#Cc1cccc(C(=O)NCOC)c1 | C#Cc1cccc(C(=[OH+])NCOC)c1 | 213.5
chloro: COCNC(=O)c1cccc(Cl)c1 | COCNC(=[OH+])c1cccc(Cl)c1 | 215.4
methylthio: COCNC(=O)c1cccc(SC)c1 | COCNC(=[OH+])c1cccc(SC)c1 | 215.8
acetoxy: COCNC(=O)c1cccc(OC(C)=O)c1 | COCNC(=[OH+])c1cccc(OC(C)=O)c1 | 217.9
aminomethyl: COCNC(=O)c1cccc(CN)c1 | COCNC(=[OH+])c1cccc(CN)c1 | 221.2
acetamido: COCNC(=O)c1cccc(NC(C)=O)c1 | COCNC(=[OH+])c1cccc(NC(C)=O)c1 | 222.4